Bond strengths (calculated, gas phase, 298.15 K, from a machine-learned potential, ±0.6 kcal/mol):

O=S(=O)(c1cc[nH]n1)c1nnco1:

bond: radicals formed, bond dissociation enthalpy (kcal/mol)
- C-S: O=[S](=O)c1nnco1 + [c]1cc[nH]n1, 86.8
- C-S: O=[S](=O)c1cc[nH]n1 + [c]1nnco1, 80.2
- C-H: O=S(=O)(c1[c]c[nH]n1)c1nnco1 + [H], 123.5
- C-H: O=S(=O)(c1c[c][nH]n1)c1nnco1 + [H], 120.7
- N-H: O=S(=O)(C1=N[N]C=C1)c1nnco1 + [H], 112.8
- C-H: O=S(=O)(c1cc[nH]n1)c1nn[c]o1 + [H], 121.6

O=S(=O)(c1ccc2nonc2c1)C1CCCc2ccccc21:

- C-S: O=[S](=O)C1CCCc2ccccc21 + [c]1ccc2nonc2c1, 80.4
- C-S: O=[S](=O)c1ccc2nonc2c1 + [CH]1CCCc2ccccc21, 60.1
- C-H: O=S(=O)(c1[c]cc2nonc2c1)C1CCCc2ccccc21 + [H], 114.3
- C-H: O=S(=O)(c1c[c]c2nonc2c1)C1CCCc2ccccc21 + [H], 115.7
- C-H: O=S(=O)(c1[c]c2nonc2cc1)C1CCCc2ccccc21 + [H], 116.6
- C-H: O=S(=O)([C]1CCCc2ccccc21)c1ccc2nonc2c1 + [H], 87.5
- C-H: O=S(=O)(c1ccc2nonc2c1)C1[CH]CCc2ccccc21 + [H], 95.0
- C-H: O=S(=O)(c1ccc2nonc2c1)C1C[CH]Cc2ccccc21 + [H], 96.3
- C-H: O=S(=O)(c1ccc2nonc2c1)C1CC[CH]c2ccccc21 + [H], 85.6
- C-H: O=S(=O)(c1ccc2nonc2c1)C1CCCc2[c]cccc21 + [H], 112.7
- C-H: O=S(=O)(c1ccc2nonc2c1)C1CCCc2c[c]ccc21 + [H], 112.9
- C-H: O=S(=O)(c1ccc2nonc2c1)C1CCCc2cc[c]cc21 + [H], 113.2
- C-H: O=S(=O)(c1ccc2nonc2c1)C1CCCc2ccc[c]c21 + [H], 112.4

O=S(=O)(c1ccccc1)C1CCCC2CCC21:

- C-S: O=[S](=O)C1CCCC2CCC21 + [c]1ccccc1, 82.1
- C-S: O=[S](=O)c1ccccc1 + [CH]1CCCC2CCC12, 70.9
- C-H: O=S(=O)(c1[c]cccc1)C1CCCC2CCC21 + [H], 114.2
- C-H: O=S(=O)(c1c[c]ccc1)C1CCCC2CCC21 + [H], 113.1
- C-H: O=S(=O)(c1cc[c]cc1)C1CCCC2CCC21 + [H], 112.5
- C-H: O=S(=O)([C]1CCCC2CCC12)c1ccccc1 + [H], 94.0
- C-H: O=S(=O)(c1ccccc1)C1[CH]CCC2CCC21 + [H], 97.6
- C-H: O=S(=O)(c1ccccc1)C1C[CH]CC2CCC21 + [H], 99.5
- C-H: O=S(=O)(c1ccccc1)C1CC[CH]C2CCC21 + [H], 96.8
- C-H: O=S(=O)(c1ccccc1)C1CCC[C]2CCC21 + [H], 97.5
- C-H: O=S(=O)(c1ccccc1)C1CCCC2[CH]CC21 + [H], 100.2
- C-H: O=S(=O)(c1ccccc1)C1CCCC2C[CH]C21 + [H], 101.4
- C-H: O=S(=O)(c1ccccc1)C1CCCC2CC[C]21 + [H], 99.0

O=S(=O)(c1ccccc1)C1CCCCCCO1:

- C-S: O=[S](=O)C1CCCCCCO1 + [c]1ccccc1, 80.5
- C-S: O=[S](=O)c1ccccc1 + [CH]1CCCCCCO1, 67.8
- C-H: O=S(=O)(c1[c]cccc1)C1CCCCCCO1 + [H], 114.4
- C-H: O=S(=O)(c1c[c]ccc1)C1CCCCCCO1 + [H], 113.1
- C-H: O=S(=O)(c1cc[c]cc1)C1CCCCCCO1 + [H], 112.9
- C-H: O=S(=O)([C]1CCCCCCO1)c1ccccc1 + [H], 92.1
- C-H: O=S(=O)(c1ccccc1)C1[CH]CCCCCO1 + [H], 98.8
- C-H: O=S(=O)(c1ccccc1)C1C[CH]CCCCO1 + [H], 96.5
- C-H: O=S(=O)(c1ccccc1)C1CC[CH]CCCO1 + [H], 96.3
- C-H: O=S(=O)(c1ccccc1)C1CCC[CH]CCO1 + [H], 96.5
- C-H: O=S(=O)(c1ccccc1)C1CCCC[CH]CO1 + [H], 97.0
- C-H: O=S(=O)(c1ccccc1)C1CCCCC[CH]O1 + [H], 96.4

O=S(=O)(c1ccccc1)N(CO)c1ncncn1:

- C-S: O=[S](=O)N(CO)c1ncncn1 + [c]1ccccc1, 87.5
- N-S: O=[S](=O)c1ccccc1 + OC[N]c1ncncn1, 72.7
- C-N: O=S(=O)([N]c1ncncn1)c1ccccc1 + [CH2]O, 96.6
- C-O: [CH2]N(c1ncncn1)S(=O)(=O)c1ccccc1 + [OH], 95.5
- C-N: O=S(=O)([N]CO)c1ccccc1 + [c]1ncncn1, 105.9
- C-H: O=S(=O)(c1[c]cccc1)N(CO)c1ncncn1 + [H], 115.6
- C-H: O=S(=O)(c1c[c]ccc1)N(CO)c1ncncn1 + [H], 113.3
- C-H: O=S(=O)(c1cc[c]cc1)N(CO)c1ncncn1 + [H], 113.1
- C-H: O=S(=O)(c1ccccc1)N([CH]O)c1ncncn1 + [H], 96.3
- O-H: [O]CN(c1ncncn1)S(=O)(=O)c1ccccc1 + [H], 107.5
- C-H: O=S(=O)(c1ccccc1)N(CO)c1n[c]ncn1 + [H], 108.2

O=S(=O)(c1ccccc1)c1ccc2ccccc2c1:

- C-S: O=[S](=O)c1ccc2ccccc2c1 + [c]1ccccc1, 82.4
- C-S: O=[S](=O)c1ccccc1 + [c]1ccc2ccccc2c1, 83.0
- C-H: O=S(=O)(c1[c]cccc1)c1ccc2ccccc2c1 + [H], 114.3
- C-H: O=S(=O)(c1c[c]ccc1)c1ccc2ccccc2c1 + [H], 113.1
- C-H: O=S(=O)(c1cc[c]cc1)c1ccc2ccccc2c1 + [H], 113.0
- C-H: O=S(=O)(c1[c]cc2ccccc2c1)c1ccccc1 + [H], 114.4
- C-H: O=S(=O)(c1ccccc1)c1c[c]c2ccccc2c1 + [H], 113.4
- C-H: O=S(=O)(c1ccccc1)c1ccc2[c]cccc2c1 + [H], 113.3
- C-H: O=S(=O)(c1ccccc1)c1ccc2c[c]ccc2c1 + [H], 112.9
- C-H: O=S(=O)(c1ccccc1)c1ccc2cc[c]cc2c1 + [H], 113.1
- C-H: O=S(=O)(c1ccccc1)c1ccc2ccc[c]c2c1 + [H], 113.5
- C-H: O=S(=O)(c1[c]c2ccccc2cc1)c1ccccc1 + [H], 115.0

O=S(=O)(c1ccccc1)c1cnncn1:

- C-S: O=[S](=O)c1cnncn1 + [c]1ccccc1, 84.3
- C-S: O=[S](=O)c1ccccc1 + [c]1cnncn1, 70.0
- C-H: O=S(=O)(c1[c]cccc1)c1cnncn1 + [H], 114.8
- C-H: O=S(=O)(c1c[c]ccc1)c1cnncn1 + [H], 113.5
- C-H: O=S(=O)(c1cc[c]cc1)c1cnncn1 + [H], 113.1
- C-H: O=S(=O)(c1ccccc1)c1[c]nncn1 + [H], 111.8
- C-H: O=S(=O)(c1ccccc1)c1cnn[c]n1 + [H], 111.2